## Geometry (calculated, gas phase, Å, at the energy minimum)

### C[C@@H](CC(F)(F)F)OC(=O)CS, C6H9F3O2S

Rotational constants (GHz): 1.404, 0.375, 0.346

21
C[C@@H](CC(F)(F)F)OC(=O)CS C6H9F3O2S
C 1.2730 -0.0608 1.8599
C 0.6960 -0.2330 0.4753
C -0.4968 -1.1770 0.3873
C -0.1724 -2.6188 0.6697
F 0.8663 -3.0498 -0.0566
F -1.2153 -3.4039 0.3795
F 0.1323 -2.8395 1.9568
O 0.2206 1.0747 0.0809
C 0.1166 1.2936 -1.2389
O 0.4435 0.5062 -2.0898
C -0.5029 2.6329 -1.5241
S -2.2880 2.4306 -1.7799
H 0.4987 0.2445 2.5618
H 1.7099 -0.9922 2.2095
H 2.0474 0.7024 1.8408
H 1.4592 -0.5421 -0.2361
H -0.9020 -1.1433 -0.6224
H -1.2735 -0.8667 1.0852
H -0.0429 3.0664 -2.4061
H -0.3936 3.3001 -0.6743
H -2.1762 1.6755 -2.8786

### CS(=O)(=O)[C@@H]1CCCO[C@@H](OCBr)S1, C7H13BrO4S2

Rotational constants (GHz): 0.743, 0.211, 0.184

27
CS(=O)(=O)[C@@H]1CCCO[C@@H](OCBr)S1 C7H13BrO4S2
C -2.9698 -1.2907 1.3133
S -2.7665 0.1838 0.3657
O -3.1060 1.2990 1.2010
O -3.4180 0.0086 -0.8993
C -0.9974 0.2782 0.0780
C -0.6532 1.6448 -0.4948
C 0.8474 1.8556 -0.6821
C 1.4989 0.9956 -1.7602
O 2.0349 -0.2628 -1.3387
C 1.2407 -1.1502 -0.6329
O 1.4090 -0.9878 0.7676
C 2.7073 -1.1913 1.1959
Br 3.2118 -3.0936 1.1738
S -0.5298 -1.1101 -0.9912
H -2.4138 -1.1951 2.2416
H -4.0369 -1.3521 1.5150
H -2.6366 -2.1454 0.7332
H -0.5311 0.1317 1.0520
H -1.0456 2.4031 0.1838
H -1.1636 1.7635 -1.4528
H 0.9908 2.8960 -0.9793
H 1.3787 1.7242 0.2621
H 0.7965 0.8232 -2.5781
H 2.3715 1.5057 -2.1603
H 1.5742 -2.1505 -0.9129
H 2.7678 -0.8883 2.2324
H 3.4389 -0.6951 0.5673

### CS(=O)(=O)[C@@H](CC=O)Cc1ccc([N+](=O)[O-])cc1, C11H13NO5S

Rotational constants (GHz): 0.698, 0.207, 0.178

31
CS(=O)(=O)[C@@H](CC=O)Cc1ccc([N+](=O)[O-])cc1 C11H13NO5S
C 1.5150 1.8887 0.2131
S 0.0358 2.1654 1.1373
O -0.9606 2.7073 0.2558
O 0.4126 2.8897 2.3191
C -0.5066 0.5244 1.6568
C -1.2862 0.6596 2.9569
C -1.3482 -0.6422 3.7088
O -0.7688 -1.6475 3.3743
C -1.3468 -0.1739 0.5821
C -0.5738 -0.5856 -0.6392
C 0.3417 -1.6377 -0.5546
C 1.0914 -2.0181 -1.6577
C 0.9076 -1.3299 -2.8481
N 1.7005 -1.7221 -4.0206
O 2.4924 -2.6430 -3.8849
O 1.5213 -1.1024 -5.0584
C 0.0030 -0.2877 -2.9699
C -0.7381 0.0804 -1.8533
H 1.3017 1.2815 -0.6612
H 1.8510 2.8807 -0.0816
H 2.2509 1.4192 0.8597
H 0.4078 -0.0394 1.8551
H -0.8259 1.3973 3.6190
H -2.3063 1.0098 2.7768
H -1.9600 -0.6265 4.6258
H -1.7689 -1.0660 1.0469
H -2.1669 0.4875 0.3047
H 0.4622 -2.1641 0.3839
H 1.8019 -2.8283 -1.6133
H -0.1062 0.2167 -3.9170
H -1.4333 0.9062 -1.9162

### CS(=O)(=O)[C@@H]1C[C@@H](C2CC2)CO1, C8H14O3S

Rotational constants (GHz): 1.814, 0.483, 0.448

26
CS(=O)(=O)[C@@H]1C[C@@H](C2CC2)CO1 C8H14O3S
C 0.5651 -1.9171 3.2840
S 1.2933 -0.9887 1.9723
O 1.0141 0.4015 2.2047
O 2.6493 -1.4244 1.7873
C 0.3523 -1.5363 0.5269
C 0.7239 -0.6974 -0.6858
C -0.2862 0.4514 -0.6158
C -0.5813 1.0940 -1.9385
C -1.1156 2.4987 -1.9698
C 0.2900 2.2157 -2.4248
C -1.5021 -0.2290 0.0073
O -1.0182 -1.3536 0.7657
H 0.7550 -2.9738 3.1188
H -0.4982 -1.7000 3.3111
H 1.0556 -1.5790 4.1937
H 0.5758 -2.5987 0.4235
H 0.5640 -1.2918 -1.5865
H 1.7601 -0.3664 -0.6689
H 0.0924 1.2029 0.0771
H -0.9624 0.4209 -2.6976
H -1.8496 2.7488 -2.7198
H -1.2410 3.0009 -1.0218
H 1.0975 2.5313 -1.7806
H 0.4990 2.2742 -3.4815
H -2.1793 -0.6081 -0.7611
H -2.0535 0.4239 0.6800

### Cc1ccc2nncc(/C=N/O)c2c1, C10H9N3O

Rotational constants (GHz): 0.869, 0.626, 0.365

23
Cc1ccc2nncc(/C=N/O)c2c1 C10H9N3O
C -2.3192 1.9240 -1.2105
C -1.0166 1.1809 -1.1733
C -0.1349 1.2730 -2.2838
C 1.0578 0.6092 -2.2908
C 1.4308 -0.1864 -1.1791
N 2.6345 -0.8189 -1.2715
N 3.0456 -1.5688 -0.2909
C 2.2684 -1.7035 0.8079
C 1.0385 -1.1046 0.9951
C 0.3719 -1.3855 2.2634
N -0.7709 -0.9082 2.5827
O -1.1335 -1.3576 3.8528
C 0.5660 -0.2865 -0.0627
C -0.6652 0.4161 -0.0879
H -2.1493 2.9937 -1.3337
H -2.9268 1.5925 -2.0530
H -2.8863 1.7693 -0.2959
H -0.4226 1.8805 -3.1319
H 1.7446 0.6626 -3.1230
H 2.6899 -2.3421 1.5727
H 0.8915 -2.0366 2.9629
H -1.9888 -0.9432 3.9892
H -1.3255 0.3399 0.7612

### Cc1ccc2nncc(/C=N\O)c2c1, C10H9N3O

Rotational constants (GHz): 1.162, 0.522, 0.369

23
Cc1ccc2nncc(/C=N\O)c2c1 C10H9N3O
C 3.3022 0.1677 -0.9962
C 2.0138 -0.4134 -0.4943
C 1.9195 -1.8191 -0.2924
C 0.7619 -2.3942 0.1451
C -0.3713 -1.5851 0.4146
N -1.4962 -2.2218 0.8388
N -2.5697 -1.5310 1.0961
C -2.5610 -0.1842 0.9445
C -1.4647 0.5450 0.5324
C -1.4514 2.0142 0.4731
N -2.3791 2.8287 0.1337
O -3.5538 2.1837 -0.2460
C -0.2904 -0.1863 0.2374
C 0.9244 0.3777 -0.2322
H 3.5827 -0.2841 -1.9477
H 4.1115 -0.0277 -0.2923
H 3.2231 1.2431 -1.1370
H 2.7854 -2.4342 -0.4996
H 0.6679 -3.4599 0.2956
H -3.4933 0.2977 1.1886
H -0.5372 2.5215 0.7528
H -4.1127 2.9187 -0.5084
H 0.9884 1.4430 -0.4068